Conformers, calculated (isolated molecules, atoms numbered as in the SMILES, hydrogens last, from a machine-learned potential, ±0.4 kJ/mol)

**CC(C)(C)CNc1nccc2c(C#N)cncc12**

conformer: shape, relative energy (kJ/mol)
1: C1-C2-C5-N6 180°; C2-C5-N6-C7 -101°; C5-N6-C7-N8 -1°, 0.0
2: C1-C2-C5-N6 -180°; C2-C5-N6-C7 -175°; C5-N6-C7-N8 8°, 3.3
3: C1-C2-C5-N6 -53°; C2-C5-N6-C7 -72°; C5-N6-C7-N8 126°, 14.5

**CC(C)(C)COC(=O)[C@](O)(c1nnsn1)c1nc(Br)cc(Br)n1**

1: C1-C2-C5-O6 -179°; C2-C5-O6-C7 -168°; C5-O6-C7-O8 -8°; O6-C7-C9-O10 174°; C7-C9-O10-H35 5°; hydrogen bond O10-H···O8 2.00 Å, 0.0
2: C1-C2-C5-O6 -54°; C2-C5-O6-C7 -101°; C5-O6-C7-O8 0°; O6-C7-C9-O10 168°; C7-C9-O10-H35 5°; hydrogen bond O10-H···O8 1.99 Å, 3.8
3: C1-C2-C5-O6 60°; C2-C5-O6-C7 -179°; C5-O6-C7-O8 1°; O6-C7-C9-O10 170°; C7-C9-O10-H35 84°; hydrogen bond O10-H···N17 2.11 Å, 5.9
4: C1-C2-C5-O6 -61°; C2-C5-O6-C7 -169°; C5-O6-C7-O8 -3°; O6-C7-C9-O10 148°; C7-C9-O10-H35 114°; hydrogen bond O10-H···N23 1.98 Å, 7.2

**CC(C)(C)COC(=O)[C@H]1[C@H]([N+](=O)[O-])[C@]1(/C=N\O)Sc1ncsn1**

1: C1-C2-C5-O6 61°; C2-C5-O6-C7 -170°; C5-O6-C7-O8 -2°; O6-C7-C9-C10 158°; C9-C10-N11-O12 -13°, 0.0
2: C1-C2-C5-O6 -54°; C2-C5-O6-C7 -101°; C5-O6-C7-O8 4°; O6-C7-C9-C10 157°; C9-C10-N11-O12 164°, 2.7
3: C1-C2-C5-O6 -178°; C2-C5-O6-C7 -139°; C5-O6-C7-O8 5°; O6-C7-C9-C10 -23°; C9-C10-N11-O12 160°, 3.1
4: C1-C2-C5-O6 61°; C2-C5-O6-C7 -179°; C5-O6-C7-O8 1°; O6-C7-C9-C10 -25°; C9-C10-N11-O12 167°, 4.7
5: C1-C2-C5-O6 -179°; C2-C5-O6-C7 -171°; C5-O6-C7-O8 2°; O6-C7-C9-C10 -8°; C9-C10-N11-O12 -23°, 15.4

**CC(C)(C)COC(=O)[C@H]1[C@H]([N+](=O)[O-])[C@@]1(/C=N\O)Sc1ncsn1**

1: C1-C2-C5-O6 -60°; C2-C5-O6-C7 177°; C5-O6-C7-O8 5°; O6-C7-C9-C10 -4°; C9-C10-N11-O12 -25°, 0.0
2: C1-C2-C5-O6 -62°; C2-C5-O6-C7 107°; C5-O6-C7-O8 -2°; O6-C7-C9-C10 160°; C9-C10-N11-O12 155°, 0.3
3: C1-C2-C5-O6 -179°; C2-C5-O6-C7 -164°; C5-O6-C7-O8 -3°; O6-C7-C9-C10 -158°; C9-C10-N11-O12 -24°, 5.0
4: C1-C2-C5-O6 -61°; C2-C5-O6-C7 -175°; C5-O6-C7-O8 -2°; O6-C7-C9-C10 -150°; C9-C10-N11-O12 -23°, 14.7